Calculated bond strengths (gas phase, 298.15 K, some bonds left out, machine-learned potential, ±0.5 kcal/mol)

O=C=Cc1cccs1:

bond	radicals formed	bond dissociation enthalpy (kcal/mol)
C-H	O=C=[C]c1cccs1 + hydrogen atom ([H])	90.0
C-C	[CH]=C=O + [c]1cccs1	111.4
C-H	O=C=Cc1c[c]cs1 + hydrogen atom ([H])	115.4
C-H	O=C=Cc1[c]ccs1 + hydrogen atom ([H])	116.0
C-H	O=C=Cc1cc[c]s1 + hydrogen atom ([H])	118.1

O=C(O)Cc1nnno1:

bond	radicals formed	bond dissociation enthalpy (kcal/mol)
C-C	O=[C]O + [CH2]c1nnno1	81.7
C-H	O=C(O)[CH]c1nnno1 + hydrogen atom ([H])	91.9
C-O	O=[C]Cc1nnno1 + hydroxyl radical ([OH])	109.9
O-H	[O]C(=O)Cc1nnno1 + hydrogen atom ([H])	111.9

CNC(=O)NCSC:

bond	radicals formed	bond dissociation enthalpy (kcal/mol)
C-S	[CH2]NC(=O)NC + C[S]	68.0
C-S	CNC(=O)NC[S] + methyl radical ([CH3])	74.9
C-N	CNC([NH])=O + [CH2]SC	83.9
C-N	methyl radical ([CH3]) + CSCNC([NH])=O	89.8
C-H	CNC(=O)N[CH]SC + hydrogen atom ([H])	91.8
C-H	[CH2]NC(=O)NCSC + hydrogen atom ([H])	94.0
C-N	C[NH] + CSCN[C]=O	94.2
C-N	CN[C]=O + CSC[NH]	94.3
C-H	[CH2]SCNC(=O)NC + hydrogen atom ([H])	94.6
N-H	CNC(=O)[N]CSC + hydrogen atom ([H])	101.1
N-H	C[N]C(=O)NCSC + hydrogen atom ([H])	101.6

C=C(C)C(=C=O)COC:

bond	radicals formed	bond dissociation enthalpy (kcal/mol)
C-O	[CH2]C(=C=O)C(=C)C + methoxy radical (C[O])	77.0
C-C	C=C(C)[C]=C=O + [CH2]OC	83.0
C-O	C=C(C)C(=C=O)C[O] + methyl radical ([CH3])	84.9
C-H	[CH2]C(=C)C(=C=O)COC + hydrogen atom ([H])	90.1
C-H	C=C(C)C(=C=O)[CH]OC + hydrogen atom ([H])	91.9
C-H	[CH2]OCC(=C=O)C(=C)C + hydrogen atom ([H])	96.6
C-C	C=[C]C(=C=O)COC + methyl radical ([CH3])	97.8
C-C	C=[C]C + COC[C]=C=O	103.5
C-H	[CH]=C(C)C(=C=O)COC + hydrogen atom ([H])	113.3

dihydroxyborylbenzene (OB(O)c1ccccc1):

bond	radicals formed	bond dissociation enthalpy (kcal/mol)
C-H	OB(O)c1[c]cccc1 + hydrogen atom ([H])	110.2
C-H	OB(O)c1c[c]ccc1 + hydrogen atom ([H])	112.4
C-H	OB(O)c1cc[c]cc1 + hydrogen atom ([H])	112.5
O-H	[O]B(O)c1ccccc1 + hydrogen atom ([H])	115.1
C-B	O[B]O + phenyl radical ([c]1ccccc1)	117.2
B-O	hydroxyl radical ([OH]) + O[B]c1ccccc1	148.4